Bonds broken and formed, computed (isolated molecules, 298.15 K, bond dissociation enthalpies in kcal/mol, ±0.5 kcal/mol)

BCS(C)=O + methane (C) → BC + dimethyl sulfoxide (CS(C)=O)
Broken: B-C in BCS(C)=O 104.0, C-H in methane (C) 104.7
Formed: B-C in BC 105.3, C-H in dimethyl sulfoxide (CS(C)=O) 101.5
ΔH = 208.7 - 206.8 = 1.9 kcal/mol

BC[Si](C)(C)C + chloromethane (CCl) → methane (C) + BC[Si](C)(C)CCl
Broken: H-C in BC[Si](C)(C)C 101.5, C-Cl in chloromethane (CCl) 83.6
Formed: H-C in methane (C) 104.7, C-Cl in BC[Si](C)(C)CCl 82.8
ΔH = 185.1 - 187.5 = -2.4 kcal/mol

BCc1ccco1 + chloromethane (CCl) → 2-methylfuran (Cc1ccco1) + BCCl
Broken: C-C in BCc1ccco1 104.1, C-Cl in chloromethane (CCl) 83.6
Formed: C-C in 2-methylfuran (Cc1ccco1) 112.9, C-Cl in BCCl 75.9
ΔH = 187.7 - 188.8 = -1.1 kcal/mol

BrCBCc1ccccc1 + hydrogen chloride (Cl) → Clc1ccccc1CBCBr + hydrogen ([H][H])
Broken: C-H in BrCBCc1ccccc1 112.2, Cl-H in hydrogen chloride (Cl) 103.0
Formed: C-Cl in Clc1ccccc1CBCBr 96.7, H-H in hydrogen ([H][H]) 104.1
ΔH = 215.2 - 200.8 = 14.4 kcal/mol